# Effects of one substituent (computed, gas phase, 298.15 K, ±1.9 kJ/mol)

## Bond dissociation enthalpy

substituent	molecule	product	bond dissociation enthalpy (kJ/mol)
H	CC(C)C(=O)OO	[CH3] + C[CH]C(=O)OO	346.6
aminomethyl	CC(CCN)C(=O)OO	[CH3] + NCC[CH]C(=O)OO	347.4
isopropyl	CC(C)CC(C)C(=O)OO	CC(C)C[CH]C(=O)OO + [CH3]	348.4
hydroxymethyl	CC(CCO)C(=O)OO	[CH3] + O=C([CH]CCO)OO	351.6
chloro	CC(CCl)C(=O)OO	[CH3] + O=C([CH]CCl)OO	356.0

substituent	molecule	product	bond dissociation enthalpy (kJ/mol)
acetyl	CC(=O)CCCCCl	[CH2]C(C)=O + [CH2]CCCl	352.4
methoxycarbonyl	COC(=O)CCCCCl	[CH2]C(=O)OC + [CH2]CCCl	362.8
methoxy	COCCCCCl	[CH2]OC + [CH2]CCCl	365.3
methyl	CCCCCCl	[CH2]C + [CH2]CCCl	371.7
nitro	O=[N+]([O-])CCCCCl	[CH2][N+](=O)[O-] + [CH2]CCCl	382.7

## Deprotonation enthalpy

substituent	molecule	product	deprotonation enthalpy (kJ/mol)
formyl	CCCNC(=O)CC=O	CCCNC(=O)[CH-]C=O	1412.0
cyano	CCCNC(=O)CC#N	CCCNC(=O)[CH-]C#N	1443.1
bromo	CCCNC(=O)CBr	CCCNC(=O)[CH-]Br	1531.6
chloro	CCCNC(=O)CCl	CCCNC(=O)[CH-]Cl	1537.6
dimethylamino	CCCNC(=O)CN(C)C	CCCNC(=O)[CH-]N(C)C	1571.7